Calculated electron affinities of radicals (isolated molecules, 298.15 K, ±0.5 kcal/mol)

radical	anion	electron affinity (kcal/mol)
[CH2]C(=O)OCC(=O)C[N+](=O)[O-]	[CH2-]C(=O)OCC(=O)C[N+](=O)[O-]	61.5
CC(=O)O[CH]C(=O)C[N+](=O)[O-]	CC(=O)O[CH-]C(=O)C[N+](=O)[O-]	56.9
[CH2]C(=O)OCC(=O)Cc1ccc(Cl)cc1	[CH2-]C(=O)OCC(=O)Cc1ccc(Cl)cc1	56.3
CC(=O)O[CH]C(=O)Cc1ccc(Cl)cc1	CC(=O)O[CH-]C(=O)Cc1ccc(Cl)cc1	53.7
CC(=O)OCC(=O)[CH]c1ccc(Cl)cc1	CC(=O)OCC(=O)[CH-]c1ccc(Cl)cc1	58.1
CC(C)(C)[CH]C(=O)CBr	CC(C)(C)[CH-]C(=O)CBr	51.9
CC(C)(C)CC(=O)[CH]Br	CC(C)(C)CC(=O)[CH-]Br	51.6
CC(C)(C)[CH]C(=O)CC#N	CC(C)(C)[CH-]C(=O)CC#N	56.1
CC(C)(C)CC(=O)[CH]C#N	CC(C)(C)CC(=O)[CH-]C#N	67.7